Bonds broken and formed, calculated (gas phase, 298.15 K, bond dissociation enthalpies in kJ/mol, ±3 kJ/mol):

N#CCNC(=O)c1cccc(CO)c1 + hydrogen chloride (Cl) → OCc1cccc(Cl)c1 + N#CCNC=O: ΔH 58 kJ/mol
  broken: C-C in N#CCNC(=O)c1cccc(CO)c1 430, Cl-H in hydrogen chloride (Cl) 431
  formed: C-Cl in OCc1cccc(Cl)c1 405, C-H in N#CCNC=O 398